**Vibrations, calculated (isolated molecules, harmonic)**

O=C(Cc1cc[nH]c1/N=C/C1CCCC1)N1CNC[C@H](/C=N/O)C1, C17H25N5O2:

Vibrational wavenumbers, cm⁻¹: 30, 32, 37, 52, 58, 72, 92, 102, 108, 123, 128, 138, 144, 188, 201, 243, 261, 269, 305, 336, 349, 357, 382, 391, 401, 419, 423, 454, 465, 485, 494, 520, 572, 590, 611, 640, 647, 676, 708, 717, 729, 770, 780, 789, 812, 834, 853, 856, 878, 889, 898, 908, 912, 923, 936, 938, 950, 962, 984, 988, 1015, 1018, 1023, 1038, 1065, 1074, 1078, 1100, 1122, 1136, 1151, 1157, 1170, 1189, 1198, 1207, 1224, 1233, 1252, 1257, 1273, 1279, 1283, 1289, 1298, 1309, 1315, 1328, 1333, 1335, 1337, 1353, 1356, 1366, 1378, 1393, 1396, 1418, 1435, 1442, 1476, 1485, 1486, 1488, 1490, 1493, 1499, 1501, 1504, 1511, 1512, 1515, 1601, 1689, 1695, 1701, 3020, 3022, 3029, 3043, 3046, 3047, 3048, 3058, 3060, 3063, 3068, 3090, 3104, 3105, 3110, 3111, 3122, 3125, 3166, 3172, 3237, 3276, 3504, 3676, 3846
Zero-point energy: 263.4 kcal/mol
Entropy at 298.15 K (vibrations below 60 cm^-1 counted as 60): 656.6 J/(mol K)
Rotational constants (GHz): 0.415, 0.173, 0.150

O=C(Cc1cc[nH]c1/N=C\C1CCCC1)N1CNC[C@H](/C=N\O)C1, C17H25N5O2:

Vibrational wavenumbers, cm⁻¹: 20, 34, 39, 43, 45, 54, 67, 90, 99, 106, 125, 155, 178, 206, 231, 248, 261, 269, 306, 323, 337, 353, 365, 385, 412, 442, 461, 476, 499, 529, 538, 559, 575, 603, 631, 640, 654, 671, 688, 706, 731, 748, 769, 801, 812, 847, 850, 868, 871, 884, 897, 912, 915, 920, 927, 930, 948, 955, 958, 980, 994, 1021, 1029, 1039, 1072, 1075, 1083, 1094, 1100, 1112, 1148, 1165, 1184, 1193, 1208, 1212, 1219, 1244, 1246, 1265, 1272, 1274, 1283, 1295, 1302, 1316, 1326, 1330, 1342, 1348, 1349, 1351, 1360, 1364, 1372, 1387, 1411, 1412, 1416, 1445, 1481, 1487, 1490, 1491, 1492, 1494, 1497, 1506, 1507, 1512, 1517, 1519, 1616, 1696, 1703, 1707, 3015, 3023, 3025, 3030, 3036, 3040, 3042, 3060, 3076, 3086, 3088, 3092, 3094, 3098, 3104, 3108, 3127, 3162, 3171, 3172, 3240, 3278, 3495, 3682, 3848
Zero-point energy: 263.8 kcal/mol
Entropy at 298.15 K (vibrations below 60 cm^-1 counted as 60): 657.3 J/(mol K)
Rotational constants (GHz): 0.298, 0.228, 0.162

C=CCc1cc(-c2ccc(F)cc2)no1, C12H10FNO:

Vibrational wavenumbers, cm⁻¹: 23, 47, 58, 71, 94, 168, 184, 280, 290, 354, 393, 405, 420, 421, 481, 528, 573, 624, 635, 642, 696, 740, 774, 806, 831, 834, 860, 921, 944, 948, 961, 965, 978, 987, 1021, 1025, 1034, 1084, 1117, 1139, 1178, 1190, 1242, 1263, 1268, 1313, 1323, 1324, 1365, 1421, 1460, 1471, 1482, 1508, 1572, 1634, 1654, 1664, 1699, 3041, 3084, 3146, 3160, 3195, 3208, 3220, 3221, 3241, 3280
Zero-point energy: 120.3 kcal/mol
Entropy at 298.15 K (vibrations below 60 cm^-1 counted as 60): 477.7 J/(mol K)
Rotational constants (GHz): 1.718, 0.247, 0.219

COC(=O)[C@]1(C)C[C@H]2NCCC[C@@H]2C[C@H]1NCc1cncnn1, C16H25N5O2:

Vibrational wavenumbers, cm⁻¹: 11, 17, 38, 43, 50, 62, 90, 116, 137, 163, 180, 192, 211, 222, 239, 245, 268, 285, 292, 322, 344, 355, 366, 375, 380, 387, 421, 446, 486, 519, 524, 550, 574, 636, 642, 676, 706, 758, 772, 784, 791, 824, 836, 850, 870, 874, 888, 911, 933, 943, 958, 979, 991, 1003, 1004, 1016, 1029, 1033, 1060, 1079, 1084, 1088, 1108, 1122, 1128, 1135, 1149, 1162, 1171, 1182, 1185, 1196, 1207, 1216, 1221, 1230, 1242, 1258, 1277, 1300, 1304, 1306, 1317, 1331, 1340, 1348, 1360, 1374, 1381, 1384, 1389, 1395, 1397, 1404, 1411, 1423, 1447, 1476, 1482, 1486, 1488, 1496, 1496, 1498, 1501, 1503, 1504, 1508, 1510, 1512, 1567, 1617, 1777, 2960, 2981, 3009, 3012, 3013, 3018, 3024, 3037, 3040, 3064, 3064, 3065, 3066, 3074, 3079, 3090, 3109, 3116, 3144, 3146, 3178, 3179, 3208, 3482, 3506
Zero-point energy: 259.9 kcal/mol
Entropy at 298.15 K (vibrations below 60 cm^-1 counted as 60): 637.4 J/(mol K)
Rotational constants (GHz): 0.372, 0.153, 0.122

COC(=O)[C@]1(C)C[C@@H]2NCCC[C@H]2C[C@H]1NCc1cncnn1, C16H25N5O2:

Vibrational wavenumbers, cm⁻¹: 15, 24, 42, 46, 67, 83, 106, 137, 146, 162, 165, 188, 194, 214, 235, 256, 267, 299, 316, 323, 341, 353, 365, 379, 390, 404, 416, 466, 484, 491, 508, 532, 595, 613, 639, 667, 702, 764, 778, 788, 801, 821, 833, 855, 869, 876, 903, 916, 919, 938, 948, 976, 997, 1000, 1013, 1025, 1030, 1034, 1054, 1076, 1082, 1098, 1112, 1127, 1143, 1152, 1159, 1169, 1179, 1185, 1186, 1196, 1199, 1217, 1225, 1231, 1251, 1274, 1284, 1297, 1301, 1315, 1329, 1335, 1346, 1353, 1363, 1378, 1379, 1391, 1394, 1397, 1404, 1413, 1415, 1420, 1444, 1478, 1481, 1486, 1488, 1492, 1496, 1497, 1501, 1502, 1507, 1512, 1514, 1527, 1561, 1614, 1760, 2938, 2970, 2997, 3007, 3012, 3019, 3026, 3032, 3056, 3060, 3066, 3068, 3075, 3078, 3090, 3101, 3113, 3141, 3142, 3149, 3167, 3182, 3208, 3480, 3532
Zero-point energy: 260.3 kcal/mol
Entropy at 298.15 K (vibrations below 60 cm^-1 counted as 60): 630.5 J/(mol K)
Rotational constants (GHz): 0.285, 0.215, 0.145

CC(=O)[C@](O)(c1csc(/C=N/O)c1)c1nnc[nH]1, C10H10N4O3S:

Vibrational wavenumbers, cm⁻¹: 25, 42, 65, 68, 77, 99, 112, 141, 156, 164, 223, 266, 281, 291, 339, 356, 389, 392, 406, 408, 447, 520, 545, 554, 588, 628, 647, 657, 687, 695, 731, 741, 811, 822, 846, 855, 882, 924, 950, 976, 990, 993, 1003, 1034, 1038, 1078, 1097, 1140, 1174, 1208, 1234, 1242, 1266, 1277, 1363, 1393, 1403, 1416, 1430, 1451, 1471, 1487, 1503, 1527, 1562, 1587, 1672, 1767, 3049, 3125, 3132, 3170, 3220, 3243, 3282, 3615, 3663, 3841
Zero-point energy: 127.2 kcal/mol
Entropy at 298.15 K (vibrations below 60 cm^-1 counted as 60): 554.8 J/(mol K)
Rotational constants (GHz): 0.769, 0.206, 0.189